Conformers, computed (isolated molecules, atoms numbered as in the SMILES, hydrogens last, ±0.004 eV):

**CP(C)CCCO**

conformer  shape                                                                    energy above the lowest (eV)
1          C1-P2-C4-C5 -72°; P2-C4-C5-C6 -60°; C4-C5-C6-O7 76°; C5-C6-O7-H20 -68°   0.000
2          C1-P2-C4-C5 174°; P2-C4-C5-C6 177°; C4-C5-C6-O7 63°; C5-C6-O7-H20 -179°  0.054
3          C1-P2-C4-C5 176°; P2-C4-C5-C6 179°; C4-C5-C6-O7 -62°; C5-C6-O7-H20 178°  0.057
4          C1-P2-C4-C5 176°; P2-C4-C5-C6 177°; C4-C5-C6-O7 178°; C5-C6-O7-H20 61°   0.062
5          C1-P2-C4-C5 176°; P2-C4-C5-C6 179°; C4-C5-C6-O7 62°; C5-C6-O7-H20 67°    0.065

**O[C@@H](c1nsc(C(F)F)n1)[C@@H]1C[C@@H]2OCCC[C@@H]2CO1**

conformer  shape                                                                                                         energy above the lowest (eV)
1          H21-O1-C2-C3 -39°; O1-C2-C3-N4 12°; S5-C6-C7-F8 -61°; O1-C2-C11-C12 56°                                       0.000
2          H21-O1-C2-C3 -96°; O1-C2-C3-N4 -155°; S5-C6-C7-F8 60°; O1-C2-C11-C12 47°; hydrogen bond O1-H···O14 1.94 Å     0.026
3          H21-O1-C2-C3 -169°; O1-C2-C3-N4 82°; S5-C6-C7-F8 59°; O1-C2-C11-C12 177°; hydrogen bond O1-H···O20 2.19 Å     0.039
4          H21-O1-C2-C3 -166°; O1-C2-C3-N4 61°; S5-C6-C7-F8 92°; O1-C2-C11-C12 175°; hydrogen bond O1-H···O20 2.13 Å     0.053
5          H21-O1-C2-C3 -159°; O1-C2-C3-N4 -114°; S5-C6-C7-F8 -85°; O1-C2-C11-C12 178°; hydrogen bond O1-H···O20 2.17 Å  0.059

**C=CC/C=N\C(=O)Cc1ccc([N+](=O)[O-])cc1**

conformer  shape                                                                                    energy above the lowest (eV)
1          C1-C2-C3-C4 113°; C2-C3-C4-N5 119°; C4-N5-C6-O7 72°; N5-C6-C8-C9 71°; C6-C8-C9-C10 76°   0.000
2          C1-C2-C3-C4 -11°; C2-C3-C4-N5 124°; C4-N5-C6-O7 70°; N5-C6-C8-C9 69°; C6-C8-C9-C10 73°   0.005
3          C1-C2-C3-C4 111°; C2-C3-C4-N5 -127°; C4-N5-C6-O7 77°; N5-C6-C8-C9 75°; C6-C8-C9-C10 82°  0.046